Computed conformers of C=CO[C@H](C=C)S(C)(=O)=O (gas phase, atoms numbered as in the SMILES, hydrogens last, from a machine-learned potential, ±0.1 kcal/mol):

conformer	shape	relative energy (kcal/mol)
1	C1-C2-O3-C4 177°; C2-O3-C4-C5 -156°; O3-C4-C5-C6 1°; O3-C4-S7-C8 56°	0.00
2	C1-C2-O3-C4 11°; C2-O3-C4-C5 -89°; O3-C4-C5-C6 -1°; O3-C4-S7-C8 55°	0.50
3	C1-C2-O3-C4 -17°; C2-O3-C4-C5 -142°; O3-C4-C5-C6 2°; O3-C4-S7-C8 56°	0.65
4	C1-C2-O3-C4 8°; C2-O3-C4-C5 -86°; O3-C4-C5-C6 -7°; O3-C4-S7-C8 -57°	1.57
5	C1-C2-O3-C4 180°; C2-O3-C4-C5 -157°; O3-C4-C5-C6 162°; O3-C4-S7-C8 62°	1.65